# Computed conformers (gas phase, atoms numbered as in the SMILES, hydrogens last, from a machine-learned potential, ±0.004 eV)

## CCBc1ccc([N+](=O)[O-])cc1

| conformer | shape | ΔE (eV) |
| --- | --- | --- |
| 1 | C1-C2-B3-C4 -179°; C2-B3-C4-C5 0°; C6-C7-N8-O9 0° | 0.000 |
| 2 | C1-C2-B3-C4 97°; C2-B3-C4-C5 -177°; C6-C7-N8-O9 -1° | 0.014 |
| 3 | C1-C2-B3-C4 -93°; C2-B3-C4-C5 175°; C6-C7-N8-O9 -179° | 0.015 |

## CCBc1cccs1

| conformer | shape | ΔE (eV) |
| --- | --- | --- |
| 1 | C1-C2-B3-C4 144°; C2-B3-C4-C5 175° | 0.000 |
| 2 | C1-C2-B3-C4 -180°; C2-B3-C4-C5 -180° | 0.014 |
| 3 | C1-C2-B3-C4 -145°; C2-B3-C4-C5 3° | 0.015 |
| 4 | C1-C2-B3-C4 -180°; C2-B3-C4-C5 0° | 0.029 |

17
CCBc1cccs1 conformer 1, 0.000 eV
C -1.301 -2.161 1.824
C -1.351 -0.880 0.986
B 0.016 -0.134 0.849
C 0.470 0.601 -0.409
C 1.618 1.358 -0.578
C 1.751 1.920 -1.865
C 0.698 1.584 -2.680
S -0.434 0.600 -1.880
H -2.291 -2.592 1.961
H -0.881 -1.961 2.810
H -0.675 -2.916 1.349
H -2.007 -0.157 1.491
H -1.826 -1.073 0.020
H 0.754 -0.087 1.791
H 2.333 1.491 0.220
H 2.577 2.536 -2.184
H 0.548 1.869 -3.708

17
CCBc1cccs1 conformer 2, 0.014 eV
C -0.061 -2.840 1.450
C 0.054 -1.824 0.316
B -0.091 -0.321 0.731
C -0.010 0.834 -0.267
C -0.124 2.186 0.011
C 0.002 3.019 -1.121
C 0.214 2.294 -2.267
S 0.256 0.622 -1.959
H 0.037 -3.865 1.094
H -1.024 -2.753 1.953
H 0.710 -2.673 2.201
H -0.692 -2.037 -0.460
H 1.014 -1.941 -0.202
H -0.273 -0.014 1.874
H -0.295 2.546 1.015
H -0.060 4.096 -1.100
H 0.344 2.671 -3.268

17
CCBc1cccs1 conformer 3, 0.015 eV
C 1.310 -0.593 2.691
C 1.231 0.005 1.284
B -0.200 0.480 0.864
C -0.728 0.365 -0.565
C -0.138 -0.193 -1.688
C -0.930 -0.112 -2.850
C -2.133 0.511 -2.609
S -2.280 0.985 -0.987
H 0.712 -1.501 2.765
H 0.927 0.109 3.431
H 2.332 -0.849 2.964
H 1.848 0.914 1.253
H 1.678 -0.673 0.554
H -0.907 0.986 1.686
H 0.841 -0.647 -1.660
H -0.640 -0.491 -3.818
H -2.924 0.705 -3.315

17
CCBc1cccs1 conformer 4, 0.029 eV
C 1.753 -2.195 -1.389
C 1.273 -1.031 -0.526
B -0.254 -0.688 -0.635
C -0.873 0.460 0.164
C -0.277 1.344 1.049
C -1.168 2.285 1.603
C -2.450 2.116 1.137
S -2.553 0.825 0.040
H 1.569 -1.998 -2.445
H 1.223 -3.112 -1.134
H 2.820 -2.382 -1.267
H 1.502 -1.223 0.529
H 1.843 -0.124 -0.762
H -0.971 -1.325 -1.350
H 0.777 1.304 1.282
H -0.888 3.052 2.310
H -3.323 2.693 1.394

## CCCBC1CCC1

| conformer | shape | ΔE (eV) |
| --- | --- | --- |
| 1 | C1-C2-C3-B4 -69°; C2-C3-B4-C5 -9°; C3-B4-C5-C6 -155° | 0.000 |
| 2 | C1-C2-C3-B4 -180°; C2-C3-B4-C5 -6°; C3-B4-C5-C6 -89° | 0.005 |
| 3 | C1-C2-C3-B4 173°; C2-C3-B4-C5 151°; C3-B4-C5-C6 -104° | 0.008 |
| 4 | C1-C2-C3-B4 68°; C2-C3-B4-C5 -173°; C3-B4-C5-C6 2° | 0.019 |
| 5 | C1-C2-C3-B4 -179°; C2-C3-B4-C5 174°; C3-B4-C5-C6 -94° | 0.022 |

## CCCBC=O

| conformer | shape | ΔE (eV) |
| --- | --- | --- |
| 1 | C1-C2-C3-B4 -67°; C2-C3-B4-C5 -15°; C3-B4-C5-O6 -71° | 0.000 |
| 2 | C1-C2-C3-B4 68°; C2-C3-B4-C5 -169°; C3-B4-C5-O6 -79° | 0.004 |
| 3 | C1-C2-C3-B4 68°; C2-C3-B4-C5 -155°; C3-B4-C5-O6 86° | 0.006 |
| 4 | C1-C2-C3-B4 179°; C2-C3-B4-C5 178°; C3-B4-C5-O6 3° | 0.096 |

15
CCCBC=O conformer 1, 0.000 eV
C 0.679 -0.572 1.481
C -0.538 -0.868 0.615
C -0.214 -0.765 -0.872
B 0.146 0.637 -1.442
C -0.151 1.966 -0.644
O -1.325 2.293 -0.536
H 0.448 -0.657 2.542
H 1.051 0.440 1.308
H 1.492 -1.263 1.257
H -1.343 -0.173 0.860
H -0.908 -1.868 0.845
H -1.081 -1.066 -1.480
H 0.562 -1.483 -1.158
H 0.550 0.752 -2.559
H 0.632 2.625 -0.216

15
CCCBC=O conformer 2, 0.004 eV
C 0.493 0.308 1.930
C 0.650 1.094 0.637
C 0.488 0.197 -0.587
B -0.932 -0.377 -0.844
C -1.146 -1.505 -1.925
O -1.193 -1.171 -3.100
H 0.619 0.941 2.806
H -0.497 -0.148 1.989
H 1.231 -0.494 1.986
H -0.097 1.890 0.599
H 1.627 1.579 0.622
H 1.252 -0.587 -0.604
H 0.669 0.765 -1.515
H -1.904 0.085 -0.327
H -1.259 -2.578 -1.666

15
CCCBC=O conformer 3, 0.006 eV
C -1.772 -0.513 0.606
C -0.449 -0.303 1.329
C 0.728 -0.316 0.356
B 0.807 0.871 -0.643
C 1.558 0.719 -2.020
O 0.881 0.256 -2.927
H -2.613 -0.499 1.297
H -1.779 -1.469 0.083
H -1.937 0.269 -0.138
H -0.319 -1.079 2.085
H -0.469 0.652 1.859
H 0.796 -1.276 -0.163
H 1.678 -0.233 0.912
H 0.283 1.919 -0.417
H 2.609 1.002 -2.220

15
CCCBC=O conformer 4, 0.096 eV
C 2.200 0.285 0.768
C 1.184 -0.287 -0.209
C -0.247 0.116 0.129
B -1.373 -0.385 -0.805
C -2.897 -0.012 -0.455
O -3.180 0.692 0.500
H 3.217 -0.010 0.512
H 1.995 -0.058 1.783
H 2.158 1.375 0.775
H 1.261 -1.376 -0.222
H 1.422 0.044 -1.222
H -0.343 1.212 0.167
H -0.507 -0.176 1.155
H -1.165 -1.031 -1.789
H -3.725 -0.389 -1.086

## CCCBCN

| conformer | shape | ΔE (eV) |
| --- | --- | --- |
| 1 | C1-C2-C3-B4 68°; C2-C3-B4-C5 -173°; C3-B4-C5-N6 -5°; B4-C5-N6-H17 171° | 0.000 |
| 2 | C1-C2-C3-B4 179°; C2-C3-B4-C5 83°; C3-B4-C5-N6 2°; B4-C5-N6-H17 174° | 0.025 |
| 3 | C1-C2-C3-B4 -176°; C2-C3-B4-C5 -125°; C3-B4-C5-N6 172°; B4-C5-N6-H17 165° | 0.048 |
| 4 | C1-C2-C3-B4 -63°; C2-C3-B4-C5 -71°; C3-B4-C5-N6 -4°; B4-C5-N6-H17 -54° | 0.060 |
| 5 | C1-C2-C3-B4 -180°; C2-C3-B4-C5 -180°; C3-B4-C5-N6 0°; B4-C5-N6-H17 -58° | 0.078 |

18
CCCBCN conformer 1, 0.000 eV
C -0.494 -1.986 1.456
C 0.089 -0.625 1.808
C 0.508 0.151 0.562
B -0.633 0.645 -0.379
C -0.359 1.317 -1.760
N 1.046 1.566 -2.082
H 0.242 -2.595 0.930
H -0.806 -2.533 2.345
H -1.363 -1.880 0.806
H 0.942 -0.760 2.476
H -0.651 -0.044 2.361
H 1.247 -0.424 -0.010
H 1.055 1.067 0.829
H -1.781 0.544 -0.051
H -0.899 2.270 -1.771
H -0.891 0.702 -2.507
H 1.155 1.859 -3.043
H 1.593 0.724 -1.970

18
CCCBCN conformer 2, 0.025 eV
C 1.173 -2.269 0.575
C 0.080 -1.210 0.524
C 0.027 -0.498 -0.848
B -1.153 0.516 -0.753
C -1.013 1.935 -0.117
N 0.323 2.288 0.365
H 1.008 -3.032 -0.185
H 2.149 -1.820 0.392
H 1.204 -2.760 1.547
H 0.251 -0.465 1.303
H -0.885 -1.678 0.735
H 0.996 -0.020 -1.008
H -0.113 -1.249 -1.628
H -2.254 0.192 -1.094
H -1.710 1.961 0.729
H -1.441 2.655 -0.834
H 0.354 3.249 0.678
H 1.002 2.206 -0.380

18
CCCBCN conformer 3, 0.048 eV
C 1.796 -2.318 -0.512
C 0.499 -1.523 -0.491
C 0.587 -0.270 0.393
B -0.778 0.487 0.475
C -0.907 1.995 0.105
N -2.271 2.518 0.056
H 2.050 -2.669 0.488
H 2.623 -1.703 -0.868
H 1.719 -3.188 -1.165
H 0.240 -1.231 -1.512
H -0.317 -2.157 -0.139
H 1.407 0.366 0.047
H 0.849 -0.594 1.409
H -1.743 -0.116 0.854
H -0.429 2.142 -0.870
H -0.243 2.525 0.812
H -2.284 3.528 0.060
H -2.800 2.207 0.858

18
CCCBCN conformer 4, 0.060 eV
C 1.580 -1.087 1.180
C 1.453 -0.105 0.022
C 0.507 1.071 0.351
B -0.940 0.526 0.598
C -1.839 -0.036 -0.550
N -1.289 0.043 -1.904
H 0.617 -1.536 1.431
H 1.950 -0.587 2.076
H 2.267 -1.897 0.939
H 2.439 0.290 -0.227
H 1.081 -0.618 -0.865
H 0.512 1.756 -0.503
H 0.901 1.619 1.208
H -1.409 0.472 1.698
H -2.838 0.414 -0.442
H -1.997 -1.093 -0.296
H -1.016 0.991 -2.122
H -1.979 -0.224 -2.592